Bond dissociation enthalpies, computed (gas phase, 298.15 K, some bonds left out, machine-learned potential, ±0.02 eV):

O=CC1CC(C(F)(F)F)OC1=O:

bond	radicals formed	bond dissociation enthalpy (eV)
C-C	formyl radical, [CH]=O + O=C1[CH]CC(C(F)(F)F)O1	3.344
C-C	O=CC1C[CH]OC1=O + F[C](F)F	4.153
C-F	O=CC1CC([C](F)F)OC1=O + fluorine atom, [F]	5.505
C-H	O=[C]C1CC(C(F)(F)F)OC1=O + hydrogen atom, [H]	4.013
C-H	O=C[C]1CC(C(F)(F)F)OC1=O + hydrogen atom, [H]	3.853
C-H	O=CC1[CH]C(C(F)(F)F)OC1=O + hydrogen atom, [H]	4.378
C-H	O=CC1C[C](C(F)(F)F)OC1=O + hydrogen atom, [H]	4.307

CCC1CCN(C(C)C)C1:

bond	radicals formed	bond dissociation enthalpy (eV)
C-C	methyl radical, [CH3] + [CH2]C1CCN(C(C)C)C1	3.885
C-C	ethyl radical, [CH2]C + CC(C)N1C[CH]CC1	3.736
C-N	CCC1CC[N]C1 + isopropyl radical, C[CH]C	3.339
C-C	C[CH]N1CCC(CC)C1 + methyl radical, [CH3]	3.551
C-H	[CH2]CC1CCN(C(C)C)C1 + hydrogen atom, [H]	4.397
C-H	C[CH]C1CCN(C(C)C)C1 + hydrogen atom, [H]	4.285
C-H	CC[C]1CCN(C(C)C)C1 + hydrogen atom, [H]	4.164
C-H	CCC1[CH]CN(C(C)C)C1 + hydrogen atom, [H]	4.224
C-H	CCC1C[CH]N(C(C)C)C1 + hydrogen atom, [H]	3.932
C-H	CCC1CCN([C](C)C)C1 + hydrogen atom, [H]	3.952
C-H	[CH2]C(C)N1CCC(CC)C1 + hydrogen atom, [H]	4.414
C-H	CCC1[CH]N(C(C)C)CC1 + hydrogen atom, [H]	3.935

CS(=O)COC(=O)OCc1ccc(C#N)cc1:

bond	radicals formed	bond dissociation enthalpy (eV)
C-S	methyl radical, [CH3] + N#Cc1ccc(COC(=O)OC[S]=O)cc1	2.377
C-S	C[S]=O + [CH2]OC(=O)OCc1ccc(C#N)cc1	2.174
C-O	[CH2]S(C)=O + N#Cc1ccc(COC([O])=O)cc1	3.734
C-O	CS(=O)CO[C]=O + N#Cc1ccc(C[O])cc1	4.439
C-O	CS(=O)COC([O])=O + [CH2]c1ccc(C#N)cc1	3.348
C-C	[CH2]OC(=O)OCS(C)=O + N#Cc1cc[c]cc1	4.465
C-C	CS(=O)COC(=O)OCc1cc[c]cc1 + [C]#N	5.778
C-H	[CH2]S(=O)COC(=O)OCc1ccc(C#N)cc1 + hydrogen atom, [H]	4.403
C-H	CS(=O)[CH]OC(=O)OCc1ccc(C#N)cc1 + hydrogen atom, [H]	4.328
C-H	CS(=O)COC(=O)O[CH]c1ccc(C#N)cc1 + hydrogen atom, [H]	3.737
C-H	CS(=O)COC(=O)OCc1[c]cc(C#N)cc1 + hydrogen atom, [H]	4.937
C-H	CS(=O)COC(=O)OCc1c[c]c(C#N)cc1 + hydrogen atom, [H]	4.898

C#CC1CC(C(=O)OC)CCC1=O:

bond	radicals formed	bond dissociation enthalpy (eV)
C-C	[C]#C + COC(=O)C1C[CH]C(=O)CC1	4.989
C-C	C#CC1C[CH]CCC1=O + CO[C]=O	4.024
C-O	C#CC1CC([C]=O)CCC1=O + methoxy radical, C[O]	4.363
C-O	C#CC1CC(C([O])=O)CCC1=O + methyl radical, [CH3]	3.816
C-H	[C]#CC1CC(C(=O)OC)CCC1=O + hydrogen atom, [H]	5.781
C-H	C#C[C]1CC(C(=O)OC)CCC1=O + hydrogen atom, [H]	3.607
C-H	C#CC1[CH]C(C(=O)OC)CCC1=O + hydrogen atom, [H]	4.364
C-H	C#CC1C[C](C(=O)OC)CCC1=O + hydrogen atom, [H]	3.987
C-H	C#CC1CC(C(=O)O[CH2])CCC1=O + hydrogen atom, [H]	4.316
C-H	C#CC1CC(C(=O)OC)[CH]CC1=O + hydrogen atom, [H]	4.315
C-H	C#CC1CC(C(=O)OC)C[CH]C1=O + hydrogen atom, [H]	3.987

CC(=O)c1nccc(C=O)n1:

bond	radicals formed	bond dissociation enthalpy (eV)
C-C	methyl radical, [CH3] + O=[C]c1nccc(C=O)n1	3.765
C-C	acetyl radical, C[C]=O + O=Cc1ccn[c]n1	3.958
C-C	CC(=O)c1n[c]ccn1 + formyl radical, [CH]=O	3.962
C-H	[CH2]C(=O)c1nccc(C=O)n1 + hydrogen atom, [H]	4.137
C-H	CC(=O)c1n[c]cc(C=O)n1 + hydrogen atom, [H]	4.661
C-H	CC(=O)c1nc[c]c(C=O)n1 + hydrogen atom, [H]	5.055
C-H	CC(=O)c1nccc([C]=O)n1 + hydrogen atom, [H]	4.082

CC(=O)NC1CN(Br)CCO1:

bond	radicals formed	bond dissociation enthalpy (eV)
C-C	methyl radical, [CH3] + O=[C]NC1CN(Br)CCO1	3.769
C-N	acetyl radical, C[C]=O + [NH]C1CN(Br)CCO1	4.041
C-N	CC([NH])=O + BrN1C[CH]OCC1	4.099
Br-N	CC(=O)NC1C[N]CCO1 + bromine atom, [Br]	1.990
C-H	[CH2]C(=O)NC1CN(Br)CCO1 + hydrogen atom, [H]	4.199
N-H	CC(=O)[N]C1CN(Br)CCO1 + hydrogen atom, [H]	4.629
C-H	CC(=O)N[C]1CN(Br)CCO1 + hydrogen atom, [H]	4.042
C-H	CC(=O)NC1CN(Br)C[CH]O1 + hydrogen atom, [H]	4.084

CC(C)CCCF:

bond	radicals formed	bond dissociation enthalpy (eV)
C-C	methyl radical, [CH3] + C[CH]CCCF	3.812
C-C	isopropyl radical, C[CH]C + [CH2]CCF	3.785
C-C	[CH2]C(C)C + [CH2]CF	3.895
C-C	[CH2]CC(C)C + [CH2]F	3.977
C-F	[CH2]CCC(C)C + fluorine atom, [F]	4.907
C-H	[CH2]C(C)CCCF + hydrogen atom, [H]	4.402
C-H	C[C](C)CCCF + hydrogen atom, [H]	4.197
C-H	CC(C)[CH]CCF + hydrogen atom, [H]	4.303
C-H	CC(C)C[CH]CF + hydrogen atom, [H]	4.309
C-H	CC(C)CC[CH]F + hydrogen atom, [H]	4.320

CC(=O)c1c[nH]c(C(C)C)c1:

bond	radicals formed	bond dissociation enthalpy (eV)
C-C	methyl radical, [CH3] + CC(C)c1cc([C]=O)c[nH]1	3.650
C-C	acetyl radical, C[C]=O + CC(C)c1c[c]c[nH]1	4.648
C-C	CC(=O)c1c[c][nH]c1 + isopropyl radical, C[CH]C	4.727
C-C	C[CH]c1cc(C(C)=O)c[nH]1 + methyl radical, [CH3]	3.260
C-H	[CH2]C(=O)c1c[nH]c(C(C)C)c1 + hydrogen atom, [H]	4.189
C-H	CC(=O)c1[c][nH]c(C(C)C)c1 + hydrogen atom, [H]	5.168
N-H	CC(=O)C1=C[N]C(C(C)C)=C1 + hydrogen atom, [H]	4.041
C-H	C[C](C)c1cc(C(C)=O)c[nH]1 + hydrogen atom, [H]	3.677
C-H	[CH2]C(C)c1cc(C(C)=O)c[nH]1 + hydrogen atom, [H]	4.405
C-H	CC(=O)c1[c]c(C(C)C)[nH]c1 + hydrogen atom, [H]	5.183